**Reaction enthalpies from bond strengths, calculated (gas phase, 298.15 K, bond dissociation enthalpies in kcal/mol, ±0.6 kcal/mol)**

NCCOC(=O)c1cccc(F)c1 + chloromethane, CCl -> methane, C + NC(Cl)COC(=O)c1cccc(F)c1
Broken: H-C in NCCOC(=O)c1cccc(F)c1 88.9, C-Cl in chloromethane, CCl 83.6
Formed: H-C in methane, C 104.7, C-Cl in NC(Cl)COC(=O)c1cccc(F)c1 78.6
ΔH = 172.5 - 183.3 = -10.8 kcal/mol